## Calculated acidities of Fc1nnc[nH]1 (isolated molecules, 298.15 K, machine-learned potential, ±1.8 kJ/mol)

ion formed: atom, deprotonation enthalpy (kJ/mol)
Fc1nnc[n-]1: N, 1373